**Conformers of CCS(=O)(=O)c1cc([Si](C)(C)CC(C)(C)C)n[nH]1 (computed, gas phase, atoms numbered as in the SMILES, hydrogens last, machine-learned potential, ±0.4 kJ/mol)**

conformer	shape	relative energy (kJ/mol)
1	C1-C2-S3-O4 -51°; C2-S3-C6-C7 74°; C7-C8-Si9-C10 54°; C8-Si9-C12-C13 -70°; Si9-C12-C13-C14 -69°	0.0
2	C1-C2-S3-O4 176°; C2-S3-C6-C7 74°; C7-C8-Si9-C10 -154°; C8-Si9-C12-C13 46°; Si9-C12-C13-C14 167°	0.3
3	C1-C2-S3-O4 48°; C2-S3-C6-C7 82°; C7-C8-Si9-C10 -10°; C8-Si9-C12-C13 75°; Si9-C12-C13-C14 74°	0.5
4	C1-C2-S3-O4 50°; C2-S3-C6-C7 81°; C7-C8-Si9-C10 24°; C8-Si9-C12-C13 43°; Si9-C12-C13-C14 48°	0.6
5	C1-C2-S3-O4 67°; C2-S3-C6-C7 79°; C7-C8-Si9-C10 113°; C8-Si9-C12-C13 73°; Si9-C12-C13-C14 -169°	2.0